**Proton affinities (computed, gas phase, 298.15 K, from a machine-learned potential, ±0.5 kcal/mol)**

O=C(O)c1cnc(C2CC2)nc1:

| ion formed | atom | proton affinity (kcal/mol) |
| --- | --- | --- |
| O=C(O)c1cnc(C2CC2)[nH+]c1 | N | 217.0 |
| OC(=[OH+])c1cnc(C2CC2)nc1 | O | 192.4 |

O=C(O)c1cnc(CO)nc1:

| ion formed | atom | proton affinity (kcal/mol) |
| --- | --- | --- |
| O=C(O)c1cnc(CO)[nH+]c1 | N | 216.4 |
| OCc1ncc(C(O)=[OH+])cn1 | O | 184.3 |

O=C(O)c1cnc(S)nc1:

| ion formed | atom | proton affinity (kcal/mol) |
| --- | --- | --- |
| O=C(O)c1cnc(S)[nH+]c1 | N | 209.2 |
| OC(=[OH+])c1cnc(S)nc1 | O | 189.5 |
| O=C(O)c1cnc([SH2+])nc1 | S | 179.0 |

O=C(O)c1cnc([N+](=O)[O-])nc1:

| ion formed | atom | proton affinity (kcal/mol) |
| --- | --- | --- |
| O=C(O)c1cnc([N+](=O)[O-])[nH+]c1 | N | 197.9 |
| O=[N+]([O-])c1ncc(C(O)=[OH+])cn1 | O | 175.6 |